**Conformers (computed, gas phase, atoms numbered as in the SMILES, hydrogens last, ±0.4 kJ/mol)**

CC(C)[C@@H]1CCCSCC1:

conformer: shape; energy above the lowest (kJ/mol)
1: C1-C2-C4-C5 53°; 0.00
2: C1-C2-C4-C5 -72°; 6.59
3: C1-C2-C4-C5 63°; 6.88
4: C1-C2-C4-C5 75°; 9.62
5: C1-C2-C4-C5 169°; 10.10

NS(=O)(=O)[C@@H]1CC[C@H](CO)[C@@H](F)C1:

conformer: shape | energy above the lowest (kJ/mol)
1: H14-N1-S2-O3 126°; N1-S2-C5-C6 -171°; C7-C8-C9-O10 165°; C8-C9-O10-H24 52°; S2 on C5 axial; C9 on C8 equatorial; F12 on C11 equatorial | 0.00
2: H14-N1-S2-O3 -5°; N1-S2-C5-C6 -176°; C7-C8-C9-O10 178°; C8-C9-O10-H24 -66°; S2 on C5 equatorial; C9 on C8 axial; F12 on C11 axial | 1.63
3: H14-N1-S2-O3 129°; N1-S2-C5-C6 -173°; C7-C8-C9-O10 -65°; C8-C9-O10-H24 65°; S2 on C5 axial; C9 on C8 equatorial; F12 on C11 equatorial | 5.09
4: H14-N1-S2-O3 2°; N1-S2-C5-C6 -171°; C7-C8-C9-O10 -59°; C8-C9-O10-H24 -171°; S2 on C5 axial; C9 on C8 equatorial; F12 on C11 equatorial | 5.24
5: H14-N1-S2-O3 -1°; N1-S2-C5-C6 62°; C7-C8-C9-O10 -64°; C8-C9-O10-H24 179°; S2 on C5 equatorial; C9 on C8 axial; F12 on C11 axial | 6.00

NS(=O)(=O)[C@@H]1CC[C@H](CO)[C@H](F)C1:

1: H14-N1-S2-O3 129°; N1-S2-C5-C6 63°; C7-C8-C9-O10 162°; C8-C9-O10-H24 54°; S2 on C5 equatorial; C9 on C8 axial; F12 on C11 equatorial | 0.00
2: H14-N1-S2-O3 129°; N1-S2-C5-C6 -62°; C7-C8-C9-O10 161°; C8-C9-O10-H24 56°; S2 on C5 equatorial; C9 on C8 axial; F12 on C11 equatorial | 1.16
3: H14-N1-S2-O3 3°; N1-S2-C5-C6 63°; C7-C8-C9-O10 -59°; C8-C9-O10-H24 -173°; S2 on C5 equatorial; C9 on C8 axial; F12 on C11 equatorial | 5.72
4: H14-N1-S2-O3 173°; N1-S2-C5-C6 56°; C7-C8-C9-O10 -52°; C8-C9-O10-H24 -60°; S2 on C5 axial; C9 on C8 equatorial; F12 on C11 axial | 7.71
5: H14-N1-S2-O3 126°; N1-S2-C5-C6 -61°; C7-C8-C9-O10 -57°; C8-C9-O10-H24 -171°; S2 on C5 equatorial; C9 on C8 axial; F12 on C11 equatorial | 7.72

C=C[C@@H]1CS[C@H]2CCCC[C@H]2C1:

conformer: shape; energy above the lowest (kJ/mol)
1: C1-C2-C3-C4 -120°; 0.00
2: C1-C2-C3-C4 1°; 2.82
3: C1-C2-C3-C4 127°; 3.22
4: C1-C2-C3-C4 -118°; 3.38
5: C1-C2-C3-C4 118°; 4.19

CS[C@@H]1[C@H](CCCc2ccccc2)[C@@H]1N(C)c1ccnnc1C:

conformer: shape | energy above the lowest (kJ/mol)
1: C1-S2-C3-C4 178°; C3-C4-C5-C6 80°; C4-C5-C6-C7 173°; C5-C6-C7-C8 55°; C6-C7-C8-C9 79° | 0.00
2: C1-S2-C3-C4 -87°; C3-C4-C5-C6 -179°; C4-C5-C6-C7 176°; C5-C6-C7-C8 60°; C6-C7-C8-C9 -100° | 3.34
3: C1-S2-C3-C4 173°; C3-C4-C5-C6 73°; C4-C5-C6-C7 65°; C5-C6-C7-C8 -70°; C6-C7-C8-C9 128° | 6.55
4: C1-S2-C3-C4 174°; C3-C4-C5-C6 81°; C4-C5-C6-C7 64°; C5-C6-C7-C8 59°; C6-C7-C8-C9 -108° | 6.59
5: C1-S2-C3-C4 -87°; C3-C4-C5-C6 -165°; C4-C5-C6-C7 -58°; C5-C6-C7-C8 -176°; C6-C7-C8-C9 92° | 9.71

COc1cc(O)cc(SCc2cc(F)ccc2NO)c1:

1: C1-O2-C3-C4 177°; C4-C5-O6-H25 180°; C7-C8-S9-C10 -97°; C8-S9-C10-C11 -57°; S9-C10-C11-C12 110° | 0.00
2: C1-O2-C3-C4 1°; C4-C5-O6-H25 -177°; C7-C8-S9-C10 -95°; C8-S9-C10-C11 49°; S9-C10-C11-C12 -108° | 1.72
3: C1-O2-C3-C4 -179°; C4-C5-O6-H25 2°; C7-C8-S9-C10 100°; C8-S9-C10-C11 -51°; S9-C10-C11-C12 107° | 4.30
4: C1-O2-C3-C4 1°; C4-C5-O6-H25 -2°; C7-C8-S9-C10 -100°; C8-S9-C10-C11 50°; S9-C10-C11-C12 -107° | 6.56
5: C1-O2-C3-C4 -180°; C4-C5-O6-H25 0°; C7-C8-S9-C10 15°; C8-S9-C10-C11 166°; S9-C10-C11-C12 105° | 9.21